Calculated conformers of CS(=O)(=O)C/C=N\CN (isolated molecules, atoms numbered as in the SMILES, hydrogens last, from a machine-learned potential, ±0.004 eV)

conformer	shape	ΔE (eV)
1	C1-S2-C5-C6 -59°; S2-C5-C6-N7 -87°; C6-N7-C8-N9 115°; N7-C8-N9-H18 51°	0.000
2	C1-S2-C5-C6 177°; S2-C5-C6-N7 91°; C6-N7-C8-N9 -112°; N7-C8-N9-H18 66°	0.010
3	C1-S2-C5-C6 64°; S2-C5-C6-N7 -117°; C6-N7-C8-N9 180°; N7-C8-N9-H18 -58°	0.029
4	C1-S2-C5-C6 -63°; S2-C5-C6-N7 128°; C6-N7-C8-N9 -75°; N7-C8-N9-H18 -175°	0.041